Bond dissociation enthalpies of NCC1CCCC(S)O1 (calculated, gas phase, 298.15 K, machine-learned potential, ±2 kJ/mol)

bond: radicals formed | bond dissociation enthalpy (kJ/mol)
- C-N: [NH2] (amino radical) + [CH2]C1CCCC(S)O1 | 364
- C-C: [CH2]N + SC1CCC[CH]O1 | 344
- C-S: NCC1CCC[CH]O1 + [SH] (sulfanyl radical) | 303
- N-H: [NH]CC1CCCC(S)O1 + [H] (hydrogen atom) | 421
- C-H: N[CH]C1CCCC(S)O1 + [H] (hydrogen atom) | 385
- C-H: NC[C]1CCCC(S)O1 + [H] (hydrogen atom) | 402
- C-H: NCC1[CH]CCC(S)O1 + [H] (hydrogen atom) | 419
- C-H: NCC1C[CH]CC(S)O1 + [H] (hydrogen atom) | 414
- C-H: NCC1CC[CH]C(S)O1 + [H] (hydrogen atom) | 417
- C-H: NCC1CCC[C](S)O1 + [H] (hydrogen atom) | 387
- S-H: NCC1CCCC([S])O1 + [H] (hydrogen atom) | 366